**Reaction enthalpies from bond strengths (calculated, isolated molecules, 298.15 K, bond dissociation enthalpies in kJ/mol, ±3 kJ/mol)**

CS(=O)(=O)C(CC(=O)O)c1ccccc1 + Br → CS(=O)(=O)C(Br)c1ccccc1 + CC(=O)O
Broken: C-C in CS(=O)(=O)C(CC(=O)O)c1ccccc1 325, Br-H in Br 365
Formed: C-Br in CS(=O)(=O)C(Br)c1ccccc1 238, C-H in CC(=O)O 413
ΔH = 690 - 651 = 39 kJ/mol